**Conformers, calculated (isolated molecules, atoms numbered as in the SMILES, hydrogens last, from a machine-learned potential, ±0.1 kcal/mol)**

CC(C)N(C[C@H]1CCCS[C@@H]1NO)[C@H]1COc2nncnc2C1:

conformer	shape	relative energy (kcal/mol)
1	C1-C2-N4-C5 82°; C2-N4-C5-C6 81°; N4-C5-C6-C7 71°; S10-C11-N12-O13 163°; C11-N12-O13-H42 127°; C5 on C6 axial; N12 on C11 axial	0.00
2	C1-C2-N4-C5 -98°; C2-N4-C5-C6 73°; N4-C5-C6-C7 59°; S10-C11-N12-O13 162°; C11-N12-O13-H42 128°; C5 on C6 axial; N12 on C11 axial	1.83
3	C1-C2-N4-C5 -159°; C2-N4-C5-C6 148°; N4-C5-C6-C7 162°; S10-C11-N12-O13 86°; C11-N12-O13-H42 -108°; C5 on C6 equatorial; N12 on C11 equatorial; hydrogen bond N12-H···N4 2.06 Å	2.54
4	C1-C2-N4-C5 31°; C2-N4-C5-C6 72°; N4-C5-C6-C7 58°; S10-C11-N12-O13 60°; C11-N12-O13-H42 124°; C5 on C6 equatorial; N12 on C11 equatorial	2.95
5	C1-C2-N4-C5 -179°; C2-N4-C5-C6 61°; N4-C5-C6-C7 55°; S10-C11-N12-O13 64°; C11-N12-O13-H42 -47°; C5 on C6 equatorial; N12 on C11 equatorial	6.17

CC(C)N(C[C@H]1CCCS[C@@H]1NO)[C@@H]1COc2nncnc2C1:

conformer	shape	relative energy (kcal/mol)
1	C1-C2-N4-C5 -67°; C2-N4-C5-C6 -66°; N4-C5-C6-C7 177°; S10-C11-N12-O13 79°; C11-N12-O13-H42 -109°; C5 on C6 equatorial; N12 on C11 equatorial; hydrogen bond N12-H···N4 2.03 Å	0.00
2	C1-C2-N4-C5 -54°; C2-N4-C5-C6 -60°; N4-C5-C6-C7 171°; S10-C11-N12-O13 84°; C11-N12-O13-H42 -110°; C5 on C6 equatorial; N12 on C11 equatorial; hydrogen bond N12-H···N4 2.01 Å	0.19
3	C1-C2-N4-C5 157°; C2-N4-C5-C6 -72°; N4-C5-C6-C7 -180°; S10-C11-N12-O13 -72°; C11-N12-O13-H42 110°; hydrogen bond N12-H···N4 2.15 Å	0.31
4	C1-C2-N4-C5 46°; C2-N4-C5-C6 146°; N4-C5-C6-C7 176°; S10-C11-N12-O13 54°; C11-N12-O13-H42 -45°	1.23
5	C1-C2-N4-C5 171°; C2-N4-C5-C6 -146°; N4-C5-C6-C7 51°; S10-C11-N12-O13 74°; C11-N12-O13-H42 -103°; C5 on C6 axial; N12 on C11 axial	2.11

CC(C)N(CO[C@H]1C[C@@H]2CCC[C@]2(C(C)C)O1)c1nnc[nH]1:

conformer	shape	relative energy (kcal/mol)
1	C1-C2-N4-C5 146°; C2-N4-C5-O6 -88°; N4-C5-O6-C7 -56°; C5-O6-C7-C8 180°; C12-C13-C14-C15 -170°; hydrogen bond N22-H···O17 1.93 Å	0.00
2	C1-C2-N4-C5 136°; C2-N4-C5-O6 77°; N4-C5-O6-C7 150°; C5-O6-C7-C8 170°; C12-C13-C14-C15 -63°; hydrogen bond N22-H···O17 1.95 Å	0.74
3	C1-C2-N4-C5 -65°; C2-N4-C5-O6 149°; N4-C5-O6-C7 -76°; C5-O6-C7-C8 92°; C12-C13-C14-C15 -59°; hydrogen bond N22-H···O6 2.15 Å	2.52
4	C1-C2-N4-C5 57°; C2-N4-C5-O6 -105°; N4-C5-O6-C7 -172°; C5-O6-C7-C8 178°; C12-C13-C14-C15 63°	3.01
5	C1-C2-N4-C5 167°; C2-N4-C5-O6 -166°; N4-C5-O6-C7 67°; C5-O6-C7-C8 145°; C12-C13-C14-C15 178°; hydrogen bond N22-H···O17 1.89 Å	3.85

CC(C)N(CO[C@H]1C[C@@H]2CCC[C@@]2(C(C)C)O1)c1nnc[nH]1:

conformer	shape	relative energy (kcal/mol)
1	C1-C2-N4-C5 -70°; C2-N4-C5-O6 -96°; N4-C5-O6-C7 -59°; C5-O6-C7-C8 -175°; C12-C13-C14-C15 78°; hydrogen bond N22-H···O17 1.88 Å	0.00
2	C1-C2-N4-C5 -79°; C2-N4-C5-O6 -136°; N4-C5-O6-C7 -173°; C5-O6-C7-C8 -179°; C12-C13-C14-C15 77°; hydrogen bond N22-H···O6 2.20 Å	6.28
3	C1-C2-N4-C5 -36°; C2-N4-C5-O6 -54°; N4-C5-O6-C7 -65°; C5-O6-C7-C8 -172°; C12-C13-C14-C15 -49°	6.55
4	C1-C2-N4-C5 -80°; C2-N4-C5-O6 -135°; N4-C5-O6-C7 -175°; C5-O6-C7-C8 -179°; C12-C13-C14-C15 74°; hydrogen bond N22-H···O6 2.20 Å	7.65